# Isomers, calculated (isolated molecules, 298.15 K)

## C9H17FOSi (±0.2 kcal/mol)

isomer,relative enthalpy (kcal/mol)
C[Si](C)(C)[C@@H]1CC[C@H](CF)C1=O,0.0
C[Si](C)(C)[C@@H]1CC[C@@H](CF)C1=O,0.0

## C12H12N2O2 (±0.7 kcal/mol)

isomer,relative enthalpy (kcal/mol)
C#Cc1cccc(C(=O)NCNC(C)=O)c1,0.0
C#CCNC(=O)c1cccc(NC(C)=O)c1,6.6

## C8H11N5O2 (±0.2 kcal/mol)

isomer,relative enthalpy (kcal/mol)
COC(=O)[C@@H]1Nc2ccnnc2[C@H](N)N1,0.2
COC(=O)[C@@H]1Nc2ccnnc2[C@@H](N)N1,0.0

## C9H14O2 (±0.2 kcal/mol)

isomer,relative enthalpy (kcal/mol)
COC[C@@H]1C[C@@H]1/C=C\C(C)=O,3.0
COC[C@@H]1C[C@H]1/C=C\C(C)=O,1.1
COC[C@@H]1C[C@@H]1/C=C/C(C)=O,0.8
COC[C@@H]1C[C@H]1/C=C/C(C)=O,0.0

## C9H10N2 (±0.2 kcal/mol)

isomer,relative enthalpy (kcal/mol)
N/N=C/C=C\c1ccccc1,2.5
N/N=C/C=C/c1ccccc1,0.0
N/N=C\C=C/c1ccccc1,3.9
N/N=C\C=C\c1ccccc1,2.0

## C15H29N3O2P2 (±0.3 kcal/mol)

isomer,relative enthalpy (kcal/mol)
CP(C)[C@@H]1[C@H]2[C@@H](CCC[C@@]2(C=O)P(C)C)NN1CCC(N)=O,9.4
CP(C)[C@@H]1[C@@H]2[C@H](CCC[C@@]2(C=O)P(C)C)NN1CCC(N)=O,0.0
CP(C)[C@@H]1[C@@H]2[C@@H](CCC[C@]2(C=O)P(C)C)NN1CCC(N)=O,5.9
CP(C)[C@@H]1[C@H]2[C@@H](CCC[C@]2(C=O)P(C)C)NN1CCC(N)=O,5.8

## C13H10F2N2 (±0.3 kcal/mol)

isomer,relative enthalpy (kcal/mol)
FC(F)(/N=C/c1ccncc1)c1ccccc1,0.0
FC(F)(/N=C\c1ccncc1)c1ccccc1,7.0

## C16H23F2NO2S2 (±0.3 kcal/mol)

isomer,relative enthalpy (kcal/mol)
OCC/C(=N/[C@@H]1CC[C@@H](S)O1)[C@H]1CCC[C@](F)(S)[C@@H](C#CF)C1,2.6
OCC/C(=N/[C@@H]1CC[C@@H](S)O1)[C@H]1CCC[C@@](F)(S)[C@@H](C#CF)C1,0.0
OCC/C(=N/[C@@H]1CC[C@@H](S)O1)[C@@H]1CCC[C@](F)(S)[C@H](C#CF)C1,4.3
OCC/C(=N/[C@@H]1CC[C@H](S)O1)[C@@H]1CCC[C@](F)(S)[C@@H](C#CF)C1,0.7